Conformers, calculated (gas phase, atoms numbered as in the SMILES, hydrogens last, ±0.4 kJ/mol):

**CSc1ccc2ccc(C)cc2n1**

conformer  shape              energy above the lowest (kJ/mol)
1          C1-S2-C3-C4 180°   0.0
2          C1-S2-C3-C4 -180°  2.2

**CSc1ccc2ccc(C=O)nc2c1**

conformer  shape                                   energy above the lowest (kJ/mol)
1          C1-S2-C3-C4 -179°; C8-C9-C10-O11 0°     0.0
2          C1-S2-C3-C4 -57°; C8-C9-C10-O11 1°      9.2
3          C1-S2-C3-C4 -180°; C8-C9-C10-O11 -180°  20.0
4          C1-S2-C3-C4 2°; C8-C9-C10-O11 178°      28.2